Vibrations of N#Cc1ccc(C=C=Cc2ccc(N)cc2)cc1, C16H12N2, computed (isolated molecules, harmonic):

Frequencies (harmonic, cm-1): 22, 28, 30, 69, 82, 134, 147, 193, 246, 275, 289, 311, 340, 383, 400, 408, 416, 424, 471, 517, 538, 553, 563, 603, 623, 650, 660, 713, 733, 739, 783, 792, 828, 842, 845, 854, 858, 864, 906, 955, 975, 977, 993, 1032, 1038, 1080, 1094, 1130, 1146, 1194, 1196, 1222, 1222, 1225, 1285, 1310, 1313, 1330, 1351, 1358, 1422, 1456, 1485, 1546, 1560, 1609, 1630, 1656, 1656, 1674, 1993, 2278, 3134, 3136, 3169, 3170, 3185, 3185, 3187, 3187, 3208, 3210, 3571, 3675
Zero-point energy: 6.356 eV
Entropy at 298.15 K (vibrations below 60 cm^-1 counted as 60): 526.4 J/(mol K)
Rotational constants (GHz): 1.054, 0.144, 0.136